Proton affinities of CC(=O)OCCC#N, calculated (isolated molecules, 298.15 K, ±0.5 kcal/mol)

ion formed: atom | proton affinity (kcal/mol)
CC(=[OH+])OCCC#N: O | 193.8
CC(=O)OCCC#[NH+]: N | 189.4
CC(=O)[OH+]CCC#N: O | 175.3